Computed reaction energies (gas phase, 298.15 K, ±2 kJ/mol)

reaction	type	ΔH (kJ/mol)	Gibbs energy of reaction (kJ/mol)
CCC(Cl)C(F)F + C (methane) = CCC (propane) + FC(F)CCl	exchange of groups with methane	25.9	18.1
CCC(Cl)C(F)F + ClCl (chlorine) = CCC(Cl)(Cl)C(F)F + Cl (hydrogen chloride)	chlorination of a saturated carbon	-109.1	-105.0
CCC(Cl)C(N)=O + C (methane) = CCC(C)Cl + NC=O (formamide)	exchange of groups with methane	27.9	18.2
CCC(Cl)C(N)=O + O (water) = CCC(Cl)C(=O)O + N (ammonia)	hydrolysis of the C(=O)-N bond	18.8	18.8
CCC(Cl)C1CCC1 + [H][H] (hydrogen) = CCCCC(Cl)CC	opening of the four-membered ring with hydrogen	-136.3	-106.4
CCC(Cl)C1CCC1 = CCC=C1CCC1 + Cl (hydrogen chloride)	loss of hydrogen chloride	73.4	26.1